Proton affinity by substituent, calculated (gas phase, 298.15 K, machine-learned potential, ±0.5 kcal/mol)

substituent: molecule | product | proton affinity (kcal/mol)
- fluoro: COC(=O)C(N)C(=O)NCF | COC(=O)C([NH3+])C(=O)NCF | 219.7
- mercapto: COC(=O)C(N)C(=O)NCS | COC(=O)C([NH3+])C(=O)NCS | 222.2
- 4-fluorophenyl: COC(=O)C(N)C(=O)NCc1ccc(F)cc1 | COC(=O)C([NH3+])C(=O)NCc1ccc(F)cc1 | 223.9
- H: CNC(=O)C(N)C(=O)OC | CNC(=O)C([NH3+])C(=O)OC | 224.7
- dimethylamino: COC(=O)C(N)C(=O)NCN(C)C | COC(=O)C([NH3+])C(=O)NCN(C)C | 224.9
- acetoxy: COC(=O)C(N)C(=O)NCOC(C)=O | COC(=O)C([NH3+])C(=O)NCOC(C)=O | 225.3
- phenyl: COC(=O)C(N)C(=O)NCc1ccccc1 | COC(=O)C([NH3+])C(=O)NCc1ccccc1 | 226.3
- isopropyl: COC(=O)C(N)C(=O)NCC(C)C | COC(=O)C([NH3+])C(=O)NCC(C)C | 226.4